Tautomers (calculated, isolated molecules, 298.15 K, machine-learned potential, ±3 kJ/mol)

tautomer A: tautomer B | ΔH (A to B) (kJ/mol) | ΔG (A to B) (kJ/mol) | B at equilibrium (%)
C#Cc1ccnc(C(C)C)c1: C#CC1=CC(=C(C)C)NC=C1 | 90.6 | 85.6 | <1
CC(=O)c1cc2ccc(C(N)=O)cc2o1: C=C(O)c1cc2ccc(C(N)=O)cc2o1 | 44.4 | 46.7 | <1
CC(=O)c1cc2ccc(C(N)=O)cc2o1: CC(=O)c1cc2ccc(C(=N)O)cc2o1 | 47.4 | 48.4 | <1
CC(=O)c1cc2ccc(C(N)=O)cc2o1: C=C(O)c1cc2ccc(C(=N)O)cc2o1 | 91.7 | 94.9 | <1
CON1CCC(C(=O)O)C1: CON1CCC(=C(O)O)C1 | 106.0 | 104.6 | <1